Relaxed molecules: calculated positions (Å); atoms in the order of the SMILES, hydrogens last

**O=COCCc1ccc(Cl)cc1**

Positions:
O1 -0.683 -2.634 2.580
C2 -1.555 -1.914 2.983
O3 -2.054 -0.853 2.341
C4 -1.465 -0.579 1.056
C5 -0.157 0.181 1.202
C6 0.420 0.481 -0.153
C7 0.146 1.684 -0.801
C8 0.641 1.944 -2.073
C9 1.419 0.983 -2.703
Cl10 2.047 1.299 -4.285
C11 1.707 -0.225 -2.082
C12 1.203 -0.468 -0.811
H13 -2.067 -2.031 3.941
H14 -1.309 -1.516 0.525
H15 -2.206 0.018 0.530
H16 -0.343 1.105 1.751
H17 0.537 -0.425 1.782
H18 -0.457 2.433 -0.304
H19 0.432 2.880 -2.572
H20 2.319 -0.957 -2.588
H21 1.427 -1.406 -0.319

Bonds of each atom but hydrogen, with their lengths:
O1: C2 1.200
C2: O1 1.200, O3 1.337, H13 1.093
O3: C2 1.337, C4 1.440
C4: O3 1.440, C5 1.520, H14 1.088, H15 1.087
C5: C4 1.520, C6 1.503, H16 1.091, H17 1.089
C6: C5 1.503, C7 1.394, C12 1.395
C7: C6 1.394, C8 1.389, H18 1.082
C8: C7 1.389, C9 1.388, H19 1.081
C9: C8 1.388, Cl10 1.731, C11 1.388
Cl10: C9 1.731
C11: C9 1.388, C12 1.389, H20 1.080
C12: C6 1.395, C11 1.389, H21 1.083

Double bond: O1=C2
Aromatic bonds: C6:C7, C6:C12, C7:C8, C8:C9, C9:C11, C11:C12

**CS(=O)(=O)[C@H](CC=O)Cc1ccccc1**

Positions:
C1 1.540 1.630 -0.775
S2 -0.156 1.774 -1.242
O3 -0.843 2.557 -0.252
O4 -0.170 2.197 -2.617
C5 -0.815 0.096 -1.191
C6 -2.006 0.030 -2.137
C7 -2.337 -1.382 -2.534
O8 -1.667 -2.345 -2.250
C9 -1.207 -0.332 0.226
C10 -0.046 -0.499 1.166
C11 0.873 -1.531 0.966
C12 1.978 -1.665 1.797
C13 2.175 -0.770 2.846
C14 1.257 0.251 3.060
C15 0.152 0.386 2.224
H16 2.044 0.975 -1.480
H17 1.934 2.642 -0.856
H18 1.621 1.264 0.244
H19 -0.021 -0.544 -1.580
H20 -1.810 0.586 -3.058
H21 -2.894 0.488 -1.692
H22 -3.250 -1.494 -3.143
H23 -1.730 -1.285 0.130
H24 -1.909 0.402 0.622
H25 0.717 -2.231 0.154
H26 2.682 -2.468 1.631
H27 3.034 -0.874 3.493
H28 1.402 0.947 3.876
H29 -0.549 1.196 2.375

Bonds of each atom but hydrogen, with their lengths:
C1: S2 1.765, H16 1.086, H17 1.089, H18 1.086
S2: C1 1.765, O3 1.437, O4 1.439, C5 1.803
O3: S2 1.437
O4: S2 1.439
C5: S2 1.803, C6 1.522, C9 1.531, H19 1.091
C6: C5 1.522, C7 1.504, H20 1.094, H21 1.094
C7: C6 1.504, O8 1.207, H22 1.103
O8: C7 1.207
C9: C5 1.531, C10 1.503, H23 1.091, H24 1.090
C10: C9 1.503, C11 1.396, C15 1.393
C11: C10 1.396, C12 1.389, H25 1.083
C12: C11 1.389, C13 1.393, H26 1.081
C13: C12 1.393, C14 1.390, H27 1.080
C14: C13 1.390, C15 1.392, H28 1.082
C15: C10 1.393, C14 1.392, H29 1.082

Double bonds: S2=O3, S2=O4, C7=O8
Aromatic bonds: C10:C11, C10:C15, C11:C12, C12:C13, C13:C14, C14:C15

**COCc1cccc(NC(C)=O)c1**

Positions:
C1 -3.478 0.761 0.671
O2 -2.597 1.797 1.054
C3 -1.682 1.371 2.043
C4 -0.671 0.376 1.526
C5 -0.342 -0.763 2.254
C6 0.608 -1.648 1.759
C7 1.236 -1.427 0.538
C8 0.899 -0.287 -0.196
N9 1.471 0.028 -1.441
C10 2.382 -0.687 -2.174
C11 2.709 -0.067 -3.511
O12 2.870 -1.739 -1.811
C13 -0.048 0.606 0.306
H14 -4.162 1.180 -0.062
H15 -2.942 -0.080 0.227
H16 -4.048 0.400 1.532
H17 -1.180 2.274 2.383
H18 -2.217 0.936 2.895
H19 -0.831 -0.958 3.199
H20 0.864 -2.534 2.323
H21 1.967 -2.116 0.152
H22 1.148 0.886 -1.852
H23 2.643 1.020 -3.499
H24 3.711 -0.370 -3.796
H25 2.010 -0.448 -4.255
H26 -0.320 1.487 -0.265

Bonds of each atom but hydrogen, with their lengths:
C1: O2 1.413, H14 1.087, H15 1.092, H16 1.094
O2: C1 1.413, C3 1.413
C3: O2 1.413, C4 1.510, H17 1.088, H18 1.096
C4: C3 1.510, C5 1.391, C13 1.389
C5: C4 1.391, C6 1.390, H19 1.082
C6: C5 1.390, C7 1.391, H20 1.081
C7: C6 1.391, C8 1.397, H21 1.076
C8: C7 1.397, N9 1.406, C13 1.395
N9: C8 1.406, C10 1.371, H22 1.005
C10: N9 1.371, C11 1.510, O12 1.215
C11: C10 1.510, H23 1.089, H24 1.085, H25 1.090
O12: C10 1.215
C13: C4 1.389, C8 1.395, H26 1.085

Double bond: C10=O12
Aromatic bonds: C4:C5, C4:C13, C5:C6, C6:C7, C7:C8, C8:C13

**O=C[C@H](CB(O)O)C1CC1**

Positions:
O1 2.419 -0.661 0.625
C2 1.523 0.030 1.051
C3 0.066 -0.192 0.730
C4 -0.118 -1.428 -0.150
B5 0.807 -1.468 -1.431
O6 0.963 -0.338 -2.180
O7 1.396 -2.610 -1.899
C8 -0.509 1.078 0.142
C9 -1.965 1.374 0.353
C10 -0.923 2.192 1.063
H11 1.743 0.891 1.706
H12 -0.431 -0.339 1.698
H13 0.056 -2.323 0.451
H14 -1.164 -1.466 -0.467
H15 1.545 -0.499 -2.927
H16 1.304 -3.352 -1.303
H17 -0.095 1.363 -0.814
H18 -2.510 1.839 -0.454
H19 -2.535 0.669 0.941
H20 -0.764 3.208 0.738
H21 -0.806 2.033 2.126

Bonds of each atom but hydrogen, with their lengths:
O1: C2 1.209
C2: O1 1.209, C3 1.508, H11 1.104
C3: C2 1.508, C4 1.528, C8 1.513, H12 1.098
C4: C3 1.528, B5 1.581, H13 1.092, H14 1.094
B5: C4 1.581, O6 1.365, O7 1.368
O6: B5 1.365, H15 0.961
O7: B5 1.368, H16 0.956
C8: C3 1.513, C9 1.501, C10 1.504, H17 1.080
C9: C8 1.501, C10 1.503, H18 1.079, H19 1.081
C10: C8 1.504, C9 1.503, H20 1.078, H21 1.081

Double bond: O1=C2

**N[C@](O)(Br)C[C@H]1CO1**

Positions:
N1 1.765 -0.465 -0.334
C2 0.966 -0.402 0.822
O3 1.644 0.042 1.929
Br4 0.290 -2.306 1.310
C5 -0.259 0.469 0.642
C6 -1.223 -0.013 -0.400
C7 -1.823 0.924 -1.347
O8 -0.758 0.060 -1.759
H9 2.399 -1.251 -0.323
H10 1.200 -0.494 -1.173
H11 2.540 -0.305 1.905
H12 -0.759 0.544 1.607
H13 0.114 1.458 0.370
H14 -1.754 -0.929 -0.176
H15 -2.783 0.696 -1.789
H16 -1.559 1.971 -1.287

Bonds of each atom but hydrogen, with their lengths:
N1: C2 1.407, H9 1.010, H10 1.012
C2: N1 1.407, O3 1.372, Br4 2.079, C5 1.514
O3: C2 1.372, H11 0.961
Br4: C2 2.079
C5: C2 1.514, C6 1.499, H12 1.089, H13 1.091
C6: C5 1.499, C7 1.461, O8 1.438, H14 1.082
C7: C6 1.461, O8 1.432, H15 1.081, H16 1.081
O8: C6 1.438, C7 1.432

**Cl[C@H](CCC1CC1)c1ccncc1**

Positions:
Cl1 0.027 0.043 -2.304
C2 0.020 0.346 -0.527
C3 -1.003 -0.555 0.151
C4 -0.731 -2.049 0.006
C5 0.558 -2.488 0.646
C6 1.196 -3.775 0.211
C7 1.840 -2.463 -0.143
C8 -0.250 1.799 -0.261
C9 0.606 2.537 0.546
C10 0.295 3.864 0.828
N11 -0.789 4.485 0.364
C12 -1.604 3.767 -0.418
C13 -1.383 2.440 -0.756
H14 1.023 0.093 -0.195
H15 -1.993 -0.310 -0.239
H16 -1.004 -0.284 1.211
H17 -0.718 -2.317 -1.053
H18 -1.564 -2.592 0.457
H19 0.648 -2.252 1.700
H20 1.673 -4.387 0.962
H21 0.710 -4.322 -0.583
H22 1.782 -2.142 -1.174
H23 2.753 -2.196 0.368
H24 1.505 2.093 0.953
H25 0.951 4.455 1.453
H26 -2.477 4.285 -0.792
H27 -2.072 1.922 -1.408

Bonds of each atom but hydrogen, with their lengths:
Cl1: C2 1.803
C2: Cl1 1.803, C3 1.523, C8 1.502, H14 1.086
C3: C2 1.523, C4 1.525, H15 1.092, H16 1.094
C4: C3 1.525, C5 1.505, H17 1.092, H18 1.092
C5: C4 1.505, C6 1.501, C7 1.506, H19 1.084
C6: C5 1.501, C7 1.504, H20 1.080, H21 1.080
C7: C5 1.506, C6 1.504, H22 1.081, H23 1.080
C8: C2 1.502, C9 1.389, C13 1.393
C9: C8 1.389, C10 1.392, H24 1.082
C10: C9 1.392, N11 1.333, H25 1.082
N11: C10 1.333, C12 1.338
C12: N11 1.338, C13 1.387, H26 1.082
C13: C8 1.393, C12 1.387, H27 1.081

Aromatic bonds: C8:C9, C8:C13, C9:C10, C10:N11, N11:C12, C12:C13